**Calculated electron affinities of radicals (isolated molecules, 298.15 K, ±0.6 kcal/mol)**

radical: anion, electron affinity (kcal/mol)
CS(=O)(=O)[C]1COC(=O)C1c1ccccc1: CS(=O)(=O)[C-]1COC(=O)C1c1ccccc1, 62.6
[CH2]S(=O)(=O)C1C(=O)OCC1CF: [CH2-]S(=O)(=O)C1C(=O)OCC1CF, 64.9
[CH2]S(=O)(=O)C1COC(=O)C1c1ccccc1: [CH2-]S(=O)(=O)C1COC(=O)C1c1ccccc1, 65.0
CS(=O)(=O)C1COC(=O)[C]1c1ccccc1: CS(=O)(=O)C1COC(=O)[C-]1c1ccccc1, 65.3
CS(=O)(=O)[C]1C(=O)OCC1CF: CS(=O)(=O)[C-]1C(=O)OCC1CF, 76.4